Tautomers, computed (isolated molecules, 298.15 K, ±2 kJ/mol):

tautomer A	tautomer B	ΔH (A to B) (kJ/mol)	ΔG (A to B) (kJ/mol)
CON1CCC(=C(O)O)CC1	CON1CCC(C(=O)O)CC1	-105	-102
C=C(O)C1CCN(OC)CC1	CON1CCC(C(C)=O)CC1	-46	-49
CON1CCC(=C(C)O)CC1	CON1CCC(C(C)=O)CC1	-47	-48
C=C(O)NC1CCN(OC)CC1	CON1CCC(NC(C)=O)CC1	-103	-108
CON1CCC(N=C(C)O)CC1	CON1CCC(NC(C)=O)CC1	-53	-55
CON1CCC(=[N+]([O-])O)CC1	CON1CCC([N+](=O)[O-])CC1	-49	-49
CS(=O)(=O)N1CCC(=C(O)O)CC1	CS(=O)(=O)N1CCC(C(=O)O)CC1	-105	-102
CS(=O)(=O)N1CCC(C(=N)O)CC1	CS(=O)(=O)N1CCC(C(N)=O)CC1	-53	-56
CS(=O)(=O)N1CCC(=C(N)O)CC1	CS(=O)(=O)N1CCC(C(N)=O)CC1	-95	-98
C=C(O)N1CCC(SC)CC1	CSC1CCN(C(C)=O)CC1	-100	-102
CSC1CCN(C(=N)O)CC1	CSC1CCN(C(N)=O)CC1	-62	-63